## Calculated reaction enthalpies from bond strengths (isolated molecules, 298.15 K, bond dissociation enthalpies in kJ/mol, machine-learned potential, ±2 kJ/mol)

CN(C)C(N)C(=O)OCS + hydrogen peroxide, OO → CN(C)C(N)O + O=C(O)OCS; broken C-C in CN(C)C(N)C(=O)OCS 355, O-O in hydrogen peroxide, OO 210; formed C-O in CN(C)C(N)O 403, C-O in O=C(O)OCS 470; ΔH 565 - 873 = -308 kJ/mol

CC(Cl)CCO + chloromethane, CCl → methane, C + OCCC(Cl)CCl; broken H-C in CC(Cl)CCO 425, C-Cl in chloromethane, CCl 350; formed H-C in methane, C 438, C-Cl in OCCC(Cl)CCl 350; ΔH 775 - 788 = -13 kJ/mol

c1ccc2cc(OCCC3CCOC3)ccc2c1 + chlorine, ClCl → hydrogen chloride, Cl + Clc1cccc2cc(OCCC3CCOC3)ccc12; broken H-C in c1ccc2cc(OCCC3CCOC3)ccc2c1 473, Cl-Cl in chlorine, ClCl 242; formed H-Cl in hydrogen chloride, Cl 431, C-Cl in Clc1cccc2cc(OCCC3CCOC3)ccc12 407; ΔH 715 - 838 = -123 kJ/mol

CC(C)CC=NO + hydrogen sulfide, S → CC(C)(S)CC=NO + hydrogen, [H][H]; broken C-H in CC(C)CC=NO 407, S-H in hydrogen sulfide, S 380; formed C-S in CC(C)(S)CC=NO 306, H-H in hydrogen, [H][H] 435; ΔH 787 - 741 = 46 kJ/mol

c1ccc(Cc2cccc(C3CC3)n2)cc1 + bromine, BrBr → bromocyclopropane, BrC1CC1 + Brc1cccc(Cc2ccccc2)n1; broken C-C in c1ccc(Cc2cccc(C3CC3)n2)cc1 464, Br-Br in bromine, BrBr 192; formed C-Br in bromocyclopropane, BrC1CC1 324, C-Br in Brc1cccc(Cc2ccccc2)n1 326; ΔH 656 - 650 = 6 kJ/mol